# Conformers of CC[C@@H]1C[C@@](C)(OC(F)(F)F)[C@](O)(S)C[C@@H]1[C@H](OC(N)=O)P(C)C, calculated (isolated molecules, atoms numbered as in the SMILES, hydrogens last, ±0.1 kcal/mol)

| conformer | shape | energy above the lowest (kcal/mol) |
| --- | --- | --- |
| 1 | C1-C2-C3-C4 -136°; C4-C5-O7-C8 -84°; C5-O7-C8-F9 165°; C5-C12-O13-H36 -58°; C5-C12-S14-H37 51°; C2 on C3 axial; C6 on C5 axial; O7 on C5 equatorial; O13 on C12 axial; S14 on C12 equatorial; C17 on C16 equatorial | 0.00 |
| 2 | C1-C2-C3-C4 -68°; C4-C5-O7-C8 -36°; C5-O7-C8-F9 -47°; C5-C12-O13-H36 -52°; C5-C12-S14-H37 172° | 2.65 |
| 3 | C1-C2-C3-C4 -57°; C4-C5-O7-C8 -80°; C5-O7-C8-F9 -77°; C5-C12-O13-H36 -171°; C5-C12-S14-H37 70° | 2.91 |
| 4 | C1-C2-C3-C4 -167°; C4-C5-O7-C8 -35°; C5-O7-C8-F9 -48°; C5-C12-O13-H36 -44°; C5-C12-S14-H37 -63°; hydrogen bond O13-H···O7 2.01 Å | 4.35 |
| 5 | C1-C2-C3-C4 -49°; C4-C5-O7-C8 -177°; C5-O7-C8-F9 162°; C5-C12-O13-H36 -53°; C5-C12-S14-H37 -74°; C2 on C3 axial; C6 on C5 axial; O7 on C5 equatorial; O13 on C12 axial; S14 on C12 equatorial; C17 on C16 equatorial | 4.39 |